## Vibrations of CC(C)c1cncc2cc(OC(F)(F)F)cnc12, C12H11F3N2O (calculated, isolated molecules, harmonic)

Frequencies (harmonic, cm-1): 21, 58, 76, 85, 103, 141, 146, 184, 229, 239, 278, 287, 304, 320, 348, 420, 436, 451, 460, 498, 536, 549, 575, 614, 620, 629, 666, 686, 721, 773, 824, 852, 887, 902, 920, 925, 935, 953, 967, 978, 1010, 1034, 1126, 1141, 1142, 1195, 1218, 1220, 1229, 1253, 1269, 1295, 1313, 1350, 1351, 1394, 1397, 1399, 1414, 1416, 1451, 1475, 1492, 1506, 1507, 1523, 1534, 1618, 1629, 1663, 3026, 3038, 3040, 3109, 3111, 3135, 3138, 3150, 3171, 3172, 3219
Zero-point energy: 571.0 kJ/mol
Entropy at 298.15 K (vibrations below 60 cm^-1 counted as 60): 521.3 J/(mol K)
Rotational constants (GHz): 0.941, 0.217, 0.190